Computed proton affinities (isolated molecules, 298.15 K, ±2 kJ/mol):

CS(=O)(=O)c1ccncc1

ion formed,atom,proton affinity (kJ/mol)
CS(=O)(=O)c1cc[nH+]cc1,N,895
CS(=O)(=[OH+])c1ccncc1,O,797

CSc1cc(Br)ccn1

ion formed,atom,proton affinity (kJ/mol)
CSc1cc(Br)cc[nH+]1,N,926
C[SH+]c1cc(Br)ccn1,S,820